Electron affinities of radicals (calculated, isolated molecules, 298.15 K, machine-learned potential, ±0.5 kcal/mol)

radical: anion; electron affinity (kcal/mol)
[C]#Cc1cc(N)no1: [C-]#Cc1cc(N)no1; 83.3
C#Cc1cc([NH])no1: C#Cc1cc([NH-])no1; 50.1
[C]#Cc1cc(NC(C)=O)no1: [C-]#Cc1cc(NC(C)=O)no1; 87.4
C#Cc1cc([N]C(C)=O)no1: C#Cc1cc([N-]C(C)=O)no1; 75.7
C#Cc1cc(NC([CH2])=O)no1: C#Cc1cc(NC([CH2-])=O)no1; 51.7
[C]#Cc1cc(S(C)(=O)=O)no1: [C-]#Cc1cc(S(C)(=O)=O)no1; 95.4
C#Cc1cc(S([CH2])(=O)=O)no1: C#Cc1cc(S([CH2-])(=O)=O)no1; 64.1
[C]#Cc1cc(S)no1: [C-]#Cc1cc(S)no1; 88.3
C#Cc1cc([S])no1: C#Cc1cc([S-])no1; 67.8
[C]#Cc1cc([N+](=O)[O-])no1: [C-]#Cc1cc([N+](=O)[O-])no1; 98.8